Geometry and vibrations, calculated (gas phase, Å, at the energy minimum):

COc1ccc(/C=C/C=C/C=C/[SiH3])cc1, C13H16OSi

Frequencies (harmonic, cm-1): 20, 36, 40, 69, 100, 108, 133, 148, 184, 188, 228, 246, 271, 278, 325, 379, 404, 413, 430, 492, 530, 531, 590, 646, 647, 660, 729, 776, 800, 818, 819, 837, 864, 865, 899, 942, 947, 952, 956, 976, 976, 996, 1028, 1034, 1082, 1129, 1146, 1162, 1183, 1196, 1202, 1214, 1244, 1264, 1291, 1314, 1328, 1329, 1337, 1342, 1375, 1455, 1480, 1507, 1517, 1552, 1604, 1623, 1652, 1665, 1673, 2239, 2244, 2250, 3024, 3092, 3117, 3128, 3137, 3139, 3146, 3157, 3160, 3174, 3190, 3207, 3221
Zero-point energy: 650.8 kJ/mol
Entropy at 298.15 K (vibrations below 60 cm^-1 counted as 60): 537.2 J/(mol K)
Rotational constants (GHz): 3.747, 0.109, 0.106

31
C13H16OSi
H 3.58 -2.67 -1.90
C -2.62 1.76 1.92
C 0.59 -0.57 -0.02
C -1.83 2.19 -0.69
C -1.18 1.21 0.05
H 2.15 -2.60 0.85
H 0.39 -0.88 1.00
C 3.39 -3.00 -0.88
C -1.60 1.01 1.37
C 2.35 -2.29 -0.17
H -5.68 4.83 1.69
H -1.53 2.37 -1.72
H 1.84 -0.98 -1.74
C -0.12 0.43 -0.58
H -1.13 0.26 1.99
Si 5.44 -4.88 -1.30
H -3.33 3.72 -0.77
H 0.12 0.70 -1.60
H 6.75 -4.75 -0.63
C 4.12 -4.01 -0.36
H 5.53 -4.30 -2.65
H 3.90 -4.30 0.66
H -2.94 1.61 2.94
H -5.41 3.98 0.15
O -4.25 3.43 1.79
C -3.26 2.75 1.16
C -4.92 4.42 1.03
H -4.24 5.21 0.71
C 1.63 -1.28 -0.71
C -2.86 2.96 -0.16
H 5.15 -6.33 -1.42

COc1ccc(/C=C/C=C\C=C/[SiH3])cc1, C13H16OSi

Frequencies (harmonic, cm-1): 19, 31, 42, 44, 65, 107, 113, 145, 152, 190, 259, 263, 281, 297, 366, 378, 419, 455, 457, 486, 533, 580, 616, 649, 657, 695, 727, 747, 763, 791, 810, 821, 840, 869, 877, 946, 948, 959, 966, 971, 976, 1000, 1014, 1014, 1028, 1082, 1129, 1143, 1183, 1196, 1213, 1218, 1240, 1273, 1282, 1306, 1332, 1342, 1353, 1384, 1450, 1464, 1480, 1507, 1517, 1551, 1584, 1621, 1644, 1660, 1669, 2239, 2243, 2258, 3023, 3091, 3136, 3137, 3144, 3159, 3160, 3163, 3175, 3181, 3190, 3208, 3222
Zero-point energy: 651.5 kJ/mol
Entropy at 298.15 K (vibrations below 60 cm^-1 counted as 60): 541.0 J/(mol K)
Rotational constants (GHz): 2.482, 0.129, 0.123

31
C13H16OSi
H 6.24 -3.93 2.89
C -1.30 0.77 -0.30
H -1.29 0.14 1.77
C 4.36 -2.57 1.47
O -3.10 2.58 -3.59
C -0.67 0.86 -1.55
H -5.13 2.35 -3.19
H -4.44 3.93 -2.75
C -2.58 2.01 -2.48
H 0.32 0.45 -1.69
H 2.99 -1.51 0.28
H 5.03 -2.64 0.62
H 3.97 -4.42 3.48
C -1.30 1.47 -2.62
C 2.18 -1.74 2.28
C -2.58 1.32 -0.18
H -3.09 1.26 0.78
H 1.13 -0.53 0.02
H -4.21 2.35 -1.11
C 1.00 -1.10 2.12
C 0.51 -0.49 0.91
H -0.81 1.54 -3.59
C -4.41 3.12 -3.48
H 4.95 -2.36 4.16
C 3.19 -1.92 1.27
H -4.66 3.51 -4.46
Si 4.89 -3.35 3.07
H 0.34 -1.04 2.98
H 2.39 -2.15 3.27
C -0.69 0.12 0.86
C -3.22 1.94 -1.25

CP(C)/C=C/C=C\C=C/Br, C8H12BrP

Frequencies (harmonic, cm-1): 22, 36, 60, 92, 114, 161, 167, 198, 214, 260, 268, 327, 354, 357, 494, 495, 650, 685, 700, 711, 722, 792, 817, 830, 854, 894, 928, 936, 968, 981, 1016, 1016, 1135, 1202, 1242, 1279, 1314, 1317, 1330, 1353, 1440, 1467, 1467, 1477, 1482, 1582, 1644, 1668, 3025, 3027, 3093, 3112, 3113, 3130, 3130, 3156, 3165, 3179, 3191, 3234
Zero-point energy: 461.0 kJ/mol
Entropy at 298.15 K (vibrations below 60 cm^-1 counted as 60): 483.1 J/(mol K)
Rotational constants (GHz): 3.646, 0.166, 0.166

22
C8H12BrP
H -2.60 1.19 -2.17
H -0.27 3.43 1.19
H -0.53 -1.71 1.52
H 4.21 -3.23 -0.90
H -1.99 2.98 1.23
C 0.22 -0.30 0.07
P -0.84 2.12 -0.77
C 3.37 -3.33 -0.23
H 1.01 -0.08 -0.63
C -1.17 3.31 0.59
C -2.56 1.98 -1.42
H 2.52 -1.54 -0.77
C 0.28 -1.54 0.83
Br 3.41 -4.93 0.76
H 1.17 -3.35 1.37
H -1.59 0.38 0.90
C 1.25 -2.48 0.74
H -1.42 4.28 0.16
H -3.27 1.75 -0.63
H -2.84 2.92 -1.89
C -0.78 0.59 0.19
C 2.40 -2.41 -0.13

CP(C)/C=C/C=C\C=C\Br, C8H12BrP

Frequencies (harmonic, cm-1): 22, 43, 75, 109, 129, 162, 188, 200, 200, 218, 270, 282, 302, 375, 386, 470, 616, 688, 722, 745, 768, 812, 824, 831, 853, 893, 928, 948, 968, 985, 1014, 1033, 1152, 1204, 1241, 1277, 1303, 1314, 1328, 1346, 1435, 1467, 1467, 1476, 1482, 1586, 1643, 1667, 3024, 3026, 3091, 3112, 3112, 3129, 3130, 3152, 3162, 3172, 3196, 3212
Zero-point energy: 460.4 kJ/mol
Entropy at 298.15 K (vibrations below 60 cm^-1 counted as 60): 485.0 J/(mol K)
Rotational constants (GHz): 1.992, 0.177, 0.169

22
C8H12BrP
C -1.24 -1.29 -0.11
H -0.35 3.36 1.67
H -0.45 3.67 -0.88
C 0.05 -4.72 -0.48
H 0.88 -0.76 -0.14
C 0.68 3.01 1.70
H 1.02 -2.88 -0.33
P 1.13 2.09 0.17
H 1.35 3.86 1.82
H 1.24 4.21 -1.01
C -1.16 -2.63 -0.25
H -2.23 -0.85 -0.04
C 0.07 -3.39 -0.35
H 0.65 2.93 -2.07
H 0.81 2.35 2.56
H -2.08 -3.20 -0.27
H -0.86 -5.31 -0.51
C -0.28 0.96 0.09
C 0.58 3.34 -1.06
H -1.29 1.37 0.17
C -0.13 -0.36 -0.06
Br 1.61 -5.75 -0.62

CP(C)/C=C/C=C\C=C\C1CC1, C11H17P

Frequencies (harmonic, cm-1): 22, 31, 49, 71, 114, 126, 157, 177, 196, 199, 213, 265, 281, 301, 341, 377, 400, 497, 558, 633, 688, 721, 756, 782, 808, 824, 832, 835, 849, 869, 892, 917, 928, 960, 967, 994, 1015, 1020, 1045, 1049, 1082, 1116, 1135, 1166, 1204, 1218, 1232, 1269, 1295, 1313, 1320, 1328, 1352, 1412, 1442, 1466, 1467, 1472, 1476, 1482, 1515, 1604, 1660, 1691, 3024, 3026, 3091, 3112, 3112, 3130, 3130, 3131, 3146, 3147, 3154, 3158, 3159, 3168, 3184, 3236, 3249
Zero-point energy: 651.0 kJ/mol
Entropy at 298.15 K (vibrations below 60 cm^-1 counted as 60): 511.4 J/(mol K)
Rotational constants (GHz): 1.661, 0.236, 0.221

29
C11H17P
C 0.51 1.10 4.77
C -0.15 0.10 -1.20
C 0.05 1.52 -0.98
C -0.62 -0.42 -2.36
H 2.53 1.75 4.22
H -0.87 0.26 -3.18
H -3.26 -1.93 -2.26
H 0.59 3.16 0.19
H -2.90 -3.19 -3.45
C 0.49 2.08 0.16
P -0.87 -2.20 -2.58
C 1.27 2.02 2.48
H -0.19 2.17 -1.82
C -2.63 -2.19 -3.11
H -0.50 1.30 4.45
H -0.47 -1.65 -4.95
C 1.61 1.39 3.77
H -2.81 -1.48 -3.91
H 0.08 -0.59 -0.40
C -0.10 -2.39 -4.24
H 1.34 3.11 2.45
H 0.98 -2.29 -4.16
H 0.69 -0.59 3.35
H -0.32 -3.39 -4.62
C 1.24 -0.03 4.09
H 0.71 1.28 5.82
H 1.94 -0.61 4.67
C 0.86 1.38 1.38
H 0.79 0.30 1.39

CP(C)/C=C/C=C/C=C\C=O, C9H13OP

Frequencies (harmonic, cm-1): 22, 53, 67, 82, 133, 135, 189, 202, 202, 233, 238, 240, 286, 332, 372, 436, 463, 503, 682, 693, 722, 768, 800, 813, 836, 887, 901, 930, 961, 968, 1001, 1011, 1025, 1034, 1149, 1162, 1214, 1248, 1300, 1315, 1320, 1331, 1333, 1401, 1454, 1467, 1467, 1477, 1482, 1598, 1654, 1666, 1731, 2962, 3025, 3028, 3092, 3113, 3114, 3130, 3131, 3142, 3150, 3150, 3181, 3194
Zero-point energy: 510.8 kJ/mol
Entropy at 298.15 K (vibrations below 60 cm^-1 counted as 60): 490.0 J/(mol K)
Rotational constants (GHz): 3.386, 0.223, 0.221

24
C9H13OP
C -2.02 -0.84 0.16
H 4.91 1.10 0.94
C 3.82 1.12 1.05
H -1.76 -1.87 -0.05
C 0.35 -0.21 -0.08
H -1.30 1.12 0.38
H 3.57 0.59 1.96
H 4.51 1.56 -1.85
H -5.45 -0.96 0.63
C -3.40 -0.50 0.42
C 3.44 1.55 -1.67
H 0.60 -1.25 -0.28
C -4.39 -2.78 0.17
H 1.06 1.75 0.12
C -1.05 0.09 0.17
C 1.32 0.72 -0.08
H -3.59 0.55 0.62
P 3.06 0.29 -0.39
H -3.40 -3.21 -0.04
O -5.37 -3.50 0.19
H 3.50 2.16 1.14
H 2.94 1.30 -2.60
C -4.46 -1.34 0.43
H 3.12 2.55 -1.36